**Computed bond dissociation enthalpy by substituent (gas phase, 298.15 K, machine-learned potential, ±0.02 eV)**

substituent: molecule, product, bond dissociation enthalpy (eV)
vinyl: C=Cc1cc(CC)[nH]n1, C=CC1=N[N]C(CC)=C1 + [H], 4.279
hydroxy: CCc1cc(O)n[nH]1, CCC1=CC(O)=N[N]1 + [H], 4.184
methoxy: CCc1cc(OC)n[nH]1, CCC1=CC(OC)=N[N]1 + [H], 4.166
bromo: CCc1cc(Br)n[nH]1, CCC1=CC(Br)=N[N]1 + [H], 4.444
acetoxy: CCc1cc(OC(C)=O)n[nH]1, CCC1=CC(OC(C)=O)=N[N]1 + [H], 4.343
mercapto: CCc1cc(S)n[nH]1, CCC1=CC(S)=N[N]1 + [H], 4.186
acetyl: CCc1cc(C(C)=O)n[nH]1, CCC1=CC(C(C)=O)=N[N]1 + [H], 4.608
fluoro: CCc1cc(F)n[nH]1, CCC1=CC(F)=N[N]1 + [H], 4.443

tert-butyl: CC(C)(C)c1cncc(N)c1, CC(C)(C)c1[c]ncc(N)c1 + [H], 4.612
methylthio: CSc1cncc(N)c1, CSc1[c]ncc(N)c1 + [H], 4.649
bromo: Nc1cncc(Br)c1, Nc1cn[c]c(Br)c1 + [H], 4.752
ethyl: CCc1cncc(N)c1, CCc1[c]ncc(N)c1 + [H], 4.676
nitro: Nc1cncc([N+](=O)[O-])c1, Nc1cn[c]c([N+](=O)[O-])c1 + [H], 4.786
cyclopropyl: Nc1cncc(C2CC2)c1, Nc1cn[c]c(C2CC2)c1 + [H], 4.643
fluoro: Nc1cncc(F)c1, Nc1cn[c]c(F)c1 + [H], 4.735
amino: Nc1cncc(N)c1, Nc1[c]ncc(N)c1 + [H], 4.656

carbamoyl: N#Cc1ccc(CCC(Br)C(N)=O)cc1, N#Cc1ccc(CC[C](Br)C(N)=O)cc1 + [H], 3.951
trifluoromethyl: N#Cc1ccc(CCC(Br)C(F)(F)F)cc1, N#Cc1ccc(CC[C](Br)C(F)(F)F)cc1 + [H], 4.290
formyl: N#Cc1ccc(CCC(Br)C=O)cc1, N#Cc1ccc(CC[C](Br)C=O)cc1 + [H], 3.807
cyclobutyl: N#Cc1ccc(CCC(Br)C2CCC2)cc1, N#Cc1ccc(CC[C](Br)C2CCC2)cc1 + [H], 4.203
dimethylphosphino: CP(C)C(Br)CCc1ccc(C#N)cc1, CP(C)[C](Br)CCc1ccc(C#N)cc1 + [H], 4.056
H: N#Cc1ccc(CCCBr)cc1, N#Cc1ccc(CC[CH]Br)cc1 + [H], 4.298
dimethylamino: CN(C)C(Br)CCc1ccc(C#N)cc1, CN(C)[C](Br)CCc1ccc(C#N)cc1 + [H], 4.247
amino: N#Cc1ccc(CCC(N)Br)cc1, N#Cc1ccc(CC[C](N)Br)cc1 + [H], 4.164